Conformers (calculated, gas phase, atoms numbered as in the SMILES, hydrogens last, from a machine-learned potential, ±0.4 kJ/mol):

COC(=O)[C@@H]1CCC[C@@H](NC(C)=O)N1

{"conformer": "1", "shape": "C1-O2-C3-O4 3°; O2-C3-C5-C6 167°; C8-C9-N10-C11 -163°; C9-N10-C11-C12 -173°; C3 on C5 axial; N10 on C9 equatorial", "delta_e_kj_per_mol": 0.00}
{"conformer": "2", "shape": "C1-O2-C3-O4 0°; O2-C3-C5-C6 -42°; C8-C9-N10-C11 -170°; C9-N10-C11-C12 179°; C3 on C5 equatorial; N10 on C9 axial", "delta_e_kj_per_mol": 1.36}
{"conformer": "3", "shape": "C1-O2-C3-O4 -1°; O2-C3-C5-C6 -80°; C8-C9-N10-C11 -73°; C9-N10-C11-C12 -168°; C3 on C5 equatorial; N10 on C9 axial", "delta_e_kj_per_mol": 8.21}
{"conformer": "4", "shape": "C1-O2-C3-O4 1°; O2-C3-C5-C6 -34°; C8-C9-N10-C11 -78°; C9-N10-C11-C12 -175°; C3 on C5 equatorial; N10 on C9 axial", "delta_e_kj_per_mol": 9.48}
{"conformer": "5", "shape": "C1-O2-C3-O4 2°; O2-C3-C5-C6 169°; C8-C9-N10-C11 -80°; C9-N10-C11-C12 178°; C3 on C5 equatorial; N10 on C9 axial", "delta_e_kj_per_mol": 11.25}

C=C(C)[C@@H]1C[C@H]1/C=C/S(C)(=O)=O

{"conformer": "1", "shape": "C1-C2-C4-C5 95°; C5-C6-C7-C8 -146°; C7-C8-S9-C10 -112°", "delta_e_kj_per_mol": 0.00}
{"conformer": "2", "shape": "C1-C2-C4-C5 -21°; C5-C6-C7-C8 14°; C7-C8-S9-C10 114°", "delta_e_kj_per_mol": 3.42}
{"conformer": "3", "shape": "C1-C2-C4-C5 93°; C5-C6-C7-C8 -3°; C7-C8-S9-C10 112°", "delta_e_kj_per_mol": 5.79}
{"conformer": "4", "shape": "C1-C2-C4-C5 95°; C5-C6-C7-C8 14°; C7-C8-S9-C10 114°", "delta_e_kj_per_mol": 6.05}
{"conformer": "5", "shape": "C1-C2-C4-C5 98°; C5-C6-C7-C8 82°; C7-C8-S9-C10 112°", "delta_e_kj_per_mol": 8.11}

C=C(C)[C@@H]1C[C@H]1/C=C\S(C)(=O)=O

{"conformer": "1", "shape": "C1-C2-C4-C5 -29°; C5-C6-C7-C8 -158°; C7-C8-S9-C10 84°", "delta_e_kj_per_mol": 0.00}
{"conformer": "2", "shape": "C1-C2-C4-C5 98°; C5-C6-C7-C8 -149°; C7-C8-S9-C10 81°", "delta_e_kj_per_mol": 1.59}
{"conformer": "3", "shape": "C1-C2-C4-C5 81°; C5-C6-C7-C8 -166°; C7-C8-S9-C10 -74°", "delta_e_kj_per_mol": 2.59}
{"conformer": "4", "shape": "C1-C2-C4-C5 88°; C5-C6-C7-C8 -156°; C7-C8-S9-C10 -91°", "delta_e_kj_per_mol": 2.86}
{"conformer": "5", "shape": "C1-C2-C4-C5 22°; C5-C6-C7-C8 -158°; C7-C8-S9-C10 -72°", "delta_e_kj_per_mol": 5.33}

C/C(=C/B(O)O)C1CCC1

{"conformer": "1", "shape": "C2-C3-B4-O5 -175°; C3-B4-O5-H15 1°; C3-B4-O6-H16 179°; C1-C2-C7-C8 -33°", "delta_e_kj_per_mol": 0.00}
{"conformer": "2", "shape": "C2-C3-B4-O5 -151°; C3-B4-O5-H15 -177°; C3-B4-O6-H16 3°; C1-C2-C7-C8 -30°", "delta_e_kj_per_mol": 2.74}
{"conformer": "3", "shape": "C2-C3-B4-O5 -121°; C3-B4-O5-H15 5°; C3-B4-O6-H16 -1°; C1-C2-C7-C8 -161°", "delta_e_kj_per_mol": 10.79}
{"conformer": "4", "shape": "C2-C3-B4-O5 176°; C3-B4-O5-H15 179°; C3-B4-O6-H16 180°; C1-C2-C7-C8 -71°", "delta_e_kj_per_mol": 12.60}